## Electron affinities of radicals, computed (isolated molecules, 298.15 K, ±0.4 kcal/mol)

radical: anion | electron affinity (kcal/mol)
[O]CC1CCN=N1: [O-]CC1CCN=N1 | 52.9